**Exchange of bromine for chlorine with Cl by substituent (calculated, isolated molecules, 298.15 K, from a machine-learned potential, ±0.4 kcal/mol)**

{"substituent": "H", "molecule": "CC(Br)C(N)=O", "product": "CC(Cl)C(N)=O + Br", "reaction_enthalpy_kcal_per_mol": 1.5}
{"substituent": "methyl", "molecule": "CCC(Br)C(N)=O", "product": "CCC(Cl)C(N)=O + Br", "reaction_enthalpy_kcal_per_mol": 1.5}
{"substituent": "4-(trifluoromethyl)phenyl", "molecule": "NC(=O)C(Br)Cc1ccc(C(F)(F)F)cc1", "product": "NC(=O)C(Cl)Cc1ccc(C(F)(F)F)cc1 + Br", "reaction_enthalpy_kcal_per_mol": 1.6}
{"substituent": "silyl", "molecule": "NC(=O)C(Br)C[SiH3]", "product": "NC(=O)C(Cl)C[SiH3] + Br", "reaction_enthalpy_kcal_per_mol": 1.6}
{"substituent": "benzyl", "molecule": "NC(=O)C(Br)CCc1ccccc1", "product": "NC(=O)C(Cl)CCc1ccccc1 + Br", "reaction_enthalpy_kcal_per_mol": 1.6}
{"substituent": "hydroxy", "molecule": "NC(=O)C(Br)CO", "product": "NC(=O)C(Cl)CO + Br", "reaction_enthalpy_kcal_per_mol": 1.9}